# Calculated geometry and vibrations (gas phase, Å, at the energy minimum)

## NS(=O)(=O)[C@H]1CCCN[C@H]1C(=O)N[C@H]1C[C@H]2CNC[C@@]2(C(=O)O)S1, C13H22N4O5S2

Vibrational wavenumbers, cm⁻¹: 17, 24, 47, 51, 68, 85, 96, 108, 126, 132, 168, 176, 190, 204, 223, 231, 250, 278, 304, 307, 318, 337, 364, 383, 404, 413, 432, 446, 453, 469, 484, 494, 519, 554, 573, 584, 600, 617, 625, 646, 665, 688, 706, 730, 748, 790, 803, 825, 848, 867, 880, 890, 892, 916, 931, 939, 963, 964, 971, 999, 1014, 1030, 1046, 1067, 1081, 1087, 1094, 1100, 1121, 1130, 1133, 1142, 1168, 1182, 1189, 1198, 1204, 1244, 1247, 1260, 1264, 1274, 1295, 1303, 1307, 1323, 1332, 1344, 1351, 1360, 1362, 1369, 1378, 1383, 1390, 1391, 1398, 1413, 1478, 1484, 1490, 1492, 1497, 1509, 1513, 1518, 1551, 1595, 1754, 1799, 2944, 2962, 3032, 3037, 3054, 3058, 3069, 3082, 3092, 3094, 3106, 3110, 3119, 3120, 3122, 3130, 3456, 3504, 3512, 3558, 3635, 3770
Zero-point energy: 10.293 eV
Entropy at 298.15 K (vibrations below 60 cm^-1 counted as 60): 654.7 J/(mol K)
Rotational constants (GHz): 0.393, 0.142, 0.137

46
NS(=O)(=O)[C@H]1CCCN[C@H]1C(=O)N[C@H]1C[C@H]2CNC[C@@]2(C(=O)O)S1
H 0.0857 3.8789 -1.1638
C 2.2033 1.5638 -1.5633
H 0.3299 4.2219 1.1089
H -0.7532 -3.7427 0.0267
O 3.5405 2.3853 2.7247
H 1.6043 1.6162 -2.4737
H -3.1079 -3.6366 0.9230
H 1.2395 -1.3608 1.6085
H -4.7317 -2.1872 -0.3350
C 3.0757 2.9916 1.6166
O 1.3764 -2.4397 -1.6631
C 2.0736 2.1314 0.8835
C 0.5108 -1.6549 -1.3233
H -0.0536 0.1360 -0.5956
N -0.0327 3.3076 0.8630
C 1.7977 2.6374 -0.5554
C -2.8340 -3.1502 -0.0103
H -2.9945 -3.8693 -0.8185
H 3.2483 1.6977 -1.8399
H -3.4429 -1.9446 -2.3982
S 2.7067 0.4213 0.7730
N -1.8239 -0.9038 -1.4901
H 0.7910 2.5459 2.6546
H -0.3228 2.1939 -0.8687
N 0.7373 -0.3581 -0.9857
H 4.1383 3.0116 3.1521
C 0.3026 3.0232 -0.5282
N 0.7151 -2.2296 1.6302
H 0.1503 1.3423 1.5367
H -3.5700 -1.1986 0.5506
H -1.0621 -2.8070 -2.0831
O -1.4869 -2.8298 2.5833
O 3.3829 4.1157 1.3137
H 0.9893 -2.8710 2.3583
C -3.2418 -1.2546 -1.5645
H -1.5486 -0.4558 -2.3555
H 2.3840 3.5413 -0.7100
C -0.9610 -2.0595 -1.2827
S -0.8989 -2.0280 1.5555
O -1.1678 -0.6235 1.4777
C -3.6798 -1.9096 -0.2685
C -1.3386 -2.8226 0.0005
H 2.7128 -0.5550 -1.3977
H -3.8035 -0.3394 -1.7451
C 2.0689 0.1823 -0.9239
C 0.6913 2.2865 1.6026

## NS(=O)(=O)[C@H]1CCCN[C@H]1C(=O)N[C@H]1C[C@@H]2CNC[C@]2(C(=O)O)S1, C13H22N4O5S2

Vibrational wavenumbers, cm⁻¹: 12, 21, 31, 50, 70, 73, 89, 106, 133, 148, 158, 172, 188, 212, 213, 239, 261, 282, 311, 316, 319, 336, 365, 369, 378, 426, 440, 458, 464, 485, 507, 512, 526, 538, 566, 588, 599, 632, 654, 671, 689, 698, 705, 724, 752, 774, 806, 840, 851, 871, 879, 896, 906, 912, 938, 976, 981, 984, 998, 1016, 1033, 1046, 1069, 1072, 1082, 1095, 1112, 1124, 1132, 1136, 1148, 1155, 1165, 1184, 1187, 1206, 1211, 1217, 1240, 1261, 1268, 1269, 1281, 1286, 1292, 1310, 1318, 1332, 1347, 1359, 1363, 1371, 1374, 1381, 1393, 1394, 1399, 1403, 1444, 1484, 1487, 1492, 1503, 1505, 1516, 1527, 1558, 1569, 1729, 1810, 2935, 2975, 3007, 3028, 3030, 3040, 3041, 3081, 3090, 3092, 3100, 3109, 3113, 3117, 3124, 3126, 3462, 3476, 3548, 3556, 3601, 3770
Zero-point energy: 10.301 eV
Entropy at 298.15 K (vibrations below 60 cm^-1 counted as 60): 655.4 J/(mol K)
Rotational constants (GHz): 0.435, 0.107, 0.105

46
NS(=O)(=O)[C@H]1CCCN[C@H]1C(=O)N[C@H]1C[C@@H]2CNC[C@]2(C(=O)O)S1
N -0.6327 -0.4058 0.5154
C -3.3315 0.6760 -1.8346
C -2.1706 1.1776 -3.9132
H 2.6908 -2.6102 1.3978
C -2.5831 3.0808 -2.2882
H 4.3190 -1.7835 3.1490
H -2.9089 0.8582 0.2646
H -1.2079 1.4114 -4.3591
H -2.9652 1.6827 -4.4859
H 0.9490 -0.8045 4.5877
H -3.3390 -0.7882 -0.2230
N 0.8799 0.0154 2.6807
C 1.1261 -1.2231 1.9573
C 2.6067 -1.6226 1.8466
C 2.9649 -0.3145 3.9909
N -2.3824 -0.2555 -3.7907
H 1.2638 0.9240 4.5107
C -3.5595 -0.3791 -2.9333
H -3.6363 -1.3875 -2.5275
C -2.8010 0.1115 -0.5253
H 1.3258 0.7627 2.1551
O 2.6697 0.6142 0.4746
H 3.3547 -0.3873 5.0071
C 0.4389 -1.2175 0.5959
C 3.2490 -1.6093 3.2368
C -2.2576 1.6174 -2.4477
O 4.8379 -0.3174 1.1819
H -2.5114 -0.7013 -4.6883
H 2.8196 -2.4506 3.7884
H -0.7735 0.2160 1.2999
H 3.4843 0.5147 3.5048
H -4.4909 -0.1515 -3.4670
O -3.4818 3.5404 -1.6346
H -1.1490 -1.0340 -1.3647
H 0.6486 -2.0288 2.5283
S -0.6820 1.3187 -1.5636
C 1.4680 -0.0267 4.0207
H 4.3242 -1.1019 -1.2370
H -1.9589 4.7634 -2.8091
O -1.7191 3.8448 -2.9855
O 0.8235 -1.9385 -0.3165
S 3.5032 -0.5350 0.7155
H 2.7236 -1.6322 -1.0376
C -1.3238 -0.1781 -0.7178
H -4.2395 1.2460 -1.6522
N 3.6341 -1.4913 -0.6074